Relaxed molecules: calculated positions (Å); atoms in no particular order

{"atoms": ["F", "C", "C", "H", "H", "C", "H", "H", "H", "H", "C", "O", "C", "H", "O", "C", "C", "H", "O", "H", "F", "H", "H", "C", "F"],
 "positions": [[-2.523, -2.323, -0.935], [2.148, 1.375, -1.62], [1.523, 1.004, -0.503], [1.056, 2.104, 1.268], [2.585, -2.298, 1.559], [-3.259, -1.599, -0.088], [2.323, -0.98, -0.54], [2.031, 2.371, -2.026], [0.58, 2.912, -0.245], [2.188, -1.439, 3.064], [1.909, -1.574, 2.024], [2.004, -0.314, 1.396], [1.611, -0.386, 0.043], [0.627, -0.868, -0.027], [-0.65, 1.405, 0.482], [-1.383, 1.298, -0.648], [0.656, 1.951, 0.27], [2.798, 0.694, -2.152], [-2.652, -0.456, 0.269], [-3.005, 0.373, -1.642], [-3.467, -2.31, 1.001], [0.887, -1.959, 1.969], [-1.182, 1.992, -1.454], [-2.364, 0.411, -0.778], [-4.435, -1.385, -0.686]]}

Bonds of each atom but hydrogen, with their lengths:
F1: C6 1.335
C2: C3 1.333, H8 1.082, H18 1.081
C3: C2 1.333, C13 1.496, C17 1.499
C6: F1 1.335, O19 1.343, F21 1.317, F25 1.337
C11: H5 1.094, H10 1.085, O12 1.411, H22 1.093
O12: C11 1.411, C13 1.411
C13: C3 1.496, H7 1.095, O12 1.411, H14 1.098
O15: C16 1.351, C17 1.431
C16: O15 1.351, H23 1.082, C24 1.329
C17: C3 1.499, H4 1.086, H9 1.093, O15 1.431
O19: C6 1.343, C24 1.390
F21: C6 1.317
C24: C16 1.329, O19 1.390, H20 1.076
F25: C6 1.337

Double bonds: C2=C3, C16=C24

SMILES: C=C(COC)CO/C=C\OC(F)(F)F

Atoms in the order of the SMILES: C2, C3, C13, O12, C11, C17, O15, C16, C24, O19, C6, F21, F25, F1

{"atoms": ["H", "H", "C", "C", "O", "C", "C", "H", "C", "N", "H", "H", "F", "C", "F", "H", "F", "C", "H", "C", "C", "H"],
 "positions": [[-0.587, 0.231, 1.468], [1.329, -1.11, -1.511], [-3.515, 0.042, -1.551], [-1.311, 0.749, -1.619], [-2.233, -0.218, -1.234], [-0.014, 0.538, -1.439], [3.133, -0.298, 1.955], [-1.727, 1.648, -2.046], [0.478, 0.065, 1.571], [2.419, 0.149, 2.989], [-0.195, -1.45, -0.702], [3.23, -0.95, -0.089], [-3.695, 0.164, -2.866], [2.591, -0.587, 0.706], [-4.253, -0.957, -1.112], [0.539, 0.681, 3.626], [-3.952, 1.173, -0.993], [0.581, -0.697, -0.832], [4.193, -0.433, 2.132], [1.109, 0.32, 2.78], [1.23, -0.406, 0.497], [0.651, 1.337, -1.733]]}

Bonds of each atom but hydrogen, with their lengths:
C3: O5 1.346, F13 1.333, F15 1.317, F17 1.335
C4: O5 1.390, C6 1.326, H8 1.079
O5: C3 1.346, C4 1.390
C6: C4 1.326, C18 1.499, H22 1.080
C7: N10 1.334, C14 1.392, H19 1.083
C9: H1 1.083, C20 1.387, C21 1.393
N10: C7 1.334, C20 1.338
F13: C3 1.333
C14: C7 1.392, H12 1.083, C21 1.389
F15: C3 1.317
F17: C3 1.335
C18: H2 1.091, C6 1.499, H11 1.089, C21 1.507
C20: C9 1.387, N10 1.338, H16 1.082
C21: C9 1.393, C14 1.389, C18 1.507

Double bond: C4=C6
Aromatic bonds: C7:N10, C7:C14, C9:C20, C9:C21, N10:C20, C14:C21

SMILES: FC(F)(F)O/C=C\Cc1ccncc1

Atoms in the order of the SMILES: F17, C3, F15, F13, O5, C4, C6, C18, C21, C9, C20, N10, C7, C14